# Computed bonds broken and formed (isolated molecules, 298.15 K, bond dissociation enthalpies in kJ/mol, ±2 kJ/mol)

COc1ccc(F)cc1 + Cl (hydrogen chloride) -> Fc1ccc(OCCl)cc1 + [H][H] (hydrogen)
Broken: C-H in COc1ccc(F)cc1 408, Cl-H in Cl (hydrogen chloride) 431
Formed: C-Cl in Fc1ccc(OCCl)cc1 345, H-H in [H][H] (hydrogen) 435
ΔH = 839 - 780 = 59 kJ/mol

O=[N+]([O-])c1ccc(COO)cc1 + S (hydrogen sulfide) -> O=[N+]([O-])c1ccc(CS)cc1 + OO (hydrogen peroxide)
Broken: C-O in O=[N+]([O-])c1ccc(COO)cc1 235, S-H in S (hydrogen sulfide) 380
Formed: C-S in O=[N+]([O-])c1ccc(CS)cc1 257, O-H in OO (hydrogen peroxide) 364
ΔH = 615 - 621 = -6 kJ/mol

Cc1ccc(C(=S)Cc2ccco2)cc1 + Cl (hydrogen chloride) -> Cc1ccc(C(=S)C(Cl)c2ccco2)cc1 + [H][H] (hydrogen)
Broken: C-H in Cc1ccc(C(=S)Cc2ccco2)cc1 310, Cl-H in Cl (hydrogen chloride) 431
Formed: C-Cl in Cc1ccc(C(=S)C(Cl)c2ccco2)cc1 224, H-H in [H][H] (hydrogen) 435
ΔH = 741 - 659 = 82 kJ/mol